**Geometry (computed, gas phase, Å, at the energy minimum)**

42
C15H23N3O
C -1.0383 -0.3762 0.1438
C 4.1039 -0.2280 0.2878
H 1.6014 -0.0481 -0.1695
H -2.6446 -2.6870 -0.8081
C -0.1000 0.1831 1.0275
H -5.6771 -0.6305 -0.6340
H 0.0424 -0.4875 -1.7137
C -2.7114 0.5629 1.5708
H 5.9792 0.4348 1.1521
O 3.3731 0.3059 -0.8291
H -4.3818 -2.5936 -1.0751
H 5.7454 2.5255 -0.5840
C -2.4026 -0.1669 0.4173
H -1.2223 -1.6910 -1.5791
C 2.2436 0.0471 1.7413
H 0.2622 -1.8700 -0.6541
H -5.1318 -0.6424 1.0388
C -3.5404 -0.6982 -0.4632
C 5.4339 0.5026 0.2161
C 3.8012 1.6569 -1.0723
N 3.5090 -0.0304 1.5882
H 0.1723 1.4092 2.7792
C -3.5640 -2.2338 -0.4490
H 4.0974 1.7206 -2.1192
H -3.7402 0.7414 1.8400
H 2.9647 2.3350 -0.9008
C -0.4747 -1.1524 -1.0170
C -3.4204 -0.1491 -1.8923
H 1.8677 0.1334 2.7548
C 4.9713 1.9165 -0.1237
H 6.0351 0.0868 -0.5923
H -5.0046 0.8363 0.0725
C -0.5376 0.9264 2.1205
H -3.7330 -2.5919 0.5667
H -2.4921 -0.4196 -2.3860
H -3.4848 0.9394 -1.8778
C -4.9151 -0.2494 0.0460
H 4.1877 -1.3013 0.1086
N 1.2662 -0.0061 0.7817
H -4.2447 -0.5277 -2.4986
H 4.6260 2.4158 0.7797
N -1.8220 1.1012 2.4056

Structure: Cc1c(N/C=N\[C@@H]2CCCO2)cncc1C(C)(C)C

38
C11H14ClF2N7O2S
O -2.6048 2.1466 -4.8762
C 1.6648 -0.1092 -1.0609
C -1.5584 2.4019 -2.5052
C 0.3009 -0.5953 0.9234
H 2.8322 1.0969 4.7141
C 1.4786 -0.7888 0.1577
C 2.6964 0.2289 4.0939
C 1.4956 -0.2048 3.7096
H 0.8301 1.2232 -2.5423
H 0.6104 0.3402 4.0038
Cl 4.1469 -0.6041 3.6632
C 0.6867 0.7610 -1.5796
N 0.1115 -1.2814 2.1687
C -1.8876 0.5866 1.2308
C -0.4474 0.9479 -0.8263
H 2.0707 -1.7192 2.4949
N 2.8536 -0.4801 -1.5779
F 0.1461 -3.4257 1.2875
C -0.6428 0.2841 0.4490
H -1.8289 0.1438 2.2186
H -2.3578 1.6341 -0.7992
H -1.1808 0.1366 -5.0687
F -1.7445 -2.4067 1.5474
O -3.5125 0.7762 -2.9896
C -0.5196 -2.5494 2.0935
N 3.3016 -1.3278 -0.6678
N -1.4577 1.8378 -1.2005
N 1.2553 -1.3719 2.9931
H -2.1799 3.2969 -2.4782
H 4.1960 -1.7738 -0.7754
N 2.5513 -1.5695 0.3892
S -2.4162 1.3611 -3.6984
H -2.7747 0.1792 0.7410
N -1.3413 0.1828 -4.0731
H -2.0193 1.6644 1.3335
H -1.5768 -0.7068 -3.6583
H -0.5865 -2.9826 3.0860
H -0.5908 2.6666 -2.9213

Structure: Cc1c(NCS(N)(=O)=O)cc2n[nH]nc2c1N(N/C=C\Cl)C(F)F

25
C7H10N2O4S2
C 2.4162 -1.3058 1.9627
N 0.2244 -1.5376 -2.2427
S -0.1871 1.4852 1.6452
H -3.4754 1.1755 0.6520
H 2.1377 -2.0367 1.2081
H -2.4996 -0.8829 -1.5680
S 2.4813 0.2923 1.2133
H 0.4802 -2.7705 -3.6126
O 2.7149 1.2548 2.2482
C 0.2185 0.0366 -0.4661
C 0.8551 0.5559 0.6466
C -2.1201 0.1360 -1.6330
C -1.1521 0.4377 -0.5305
H -2.9595 0.8296 -1.5991
O 3.3631 0.2021 0.0877
C 0.9033 -0.8187 -1.4290
H -1.6376 0.2317 -2.6025
H -2.9429 3.2576 1.9863
H 1.6978 -1.2826 2.7771
H 1.9882 -0.8443 -1.4338
O -2.8104 2.3123 2.0965
O 1.0861 -2.2774 -3.0551
C -1.4796 1.2117 0.5547
H 3.4182 -1.5057 2.3369
N -2.7206 1.8430 0.7570

Structure: Cc1c(NO)sc(S(C)(=O)=O)c1/C=N/O

32
C11H12BN3O4S
H 1.8739 -2.2810 -1.1371
B -1.3310 -1.3048 -3.0385
C -0.1476 1.7615 2.7513
C 0.5489 -0.6035 -1.3150
H -2.0532 2.2961 3.5905
H 0.2757 2.7539 2.7437
O -1.8074 -2.4104 -2.4027
O 2.3959 2.3422 1.4858
H -1.3151 -0.3523 -4.7488
N 0.1600 -0.5709 2.2188
H -2.8998 -0.0533 3.5040
C 0.8448 -2.0122 -0.8862
C -1.4330 1.4970 3.2115
C -0.5708 1.0753 -2.6069
H 0.7261 -2.1082 0.1946
C -1.0768 -0.8040 2.6573
C 1.2732 0.4527 -0.7499
H 1.6271 2.5699 -0.7515
C 0.5889 0.6864 2.2802
H -2.3686 -2.9294 -2.9841
C -0.4063 -0.2783 -2.2912
N 2.2696 0.1819 0.2261
O 3.1570 0.2042 2.4993
H -1.4197 -1.8280 2.5951
S 2.2503 0.9394 1.6859
H -1.3237 1.3724 -3.3298
N 0.1216 2.0816 -2.0755
O -1.7249 -1.1102 -4.3319
H 0.1825 -2.7213 -1.3675
C 1.0442 1.7618 -1.1697
H 2.4437 -0.8021 0.3782
C -1.9051 0.1937 3.1642

Structure: Cc1c(NS(=O)(=O)c2ccccn2)cncc1B(O)O

45
C16H21ClFN3O3
C 2.3470 2.0647 0.2893
C 0.6899 -1.6186 0.0544
H -0.4384 -4.5352 0.4416
C 3.5933 2.5247 -0.4045
C 0.0197 -3.9523 -0.3549
C 1.0164 1.5179 3.8075
H -1.5632 2.7017 -3.3061
H -2.0087 -3.3596 -0.9363
H 1.0835 -1.1801 -0.8657
C 0.0026 1.2093 1.5453
C 1.0928 1.5786 2.3336
C -1.1256 0.7903 -0.6280
H 2.0951 -3.2309 -0.3195
C 1.1564 -3.0750 0.2085
H -0.1618 1.1565 5.1967
C 1.2212 1.7035 -0.4630
Cl -1.5366 -2.0113 1.5632
H -3.7380 -2.3844 -0.8048
C -1.5479 -0.4935 -0.7022
O 1.3530 1.7947 -1.7994
H -1.5003 1.0691 -3.2941
H 3.9579 1.7521 -1.0799
H -0.8951 0.8576 2.0309
F 3.3254 2.3445 2.3773
N -2.6788 -0.8362 -1.4860
H -3.0328 -0.0342 -1.9809
C -0.9962 -2.9680 -0.9321
H 3.3840 3.4037 -1.0126
H 4.3710 2.7649 0.3128
H -1.5952 2.8402 -0.9624
H 1.0066 -0.9960 0.8825
H -3.7441 -1.1106 0.2042
H 0.4754 1.7700 -2.2493
H -2.8990 1.7579 -1.4179
N -3.8000 -1.3768 -0.7728
H 1.3339 -3.3055 1.2566
H 0.3661 -4.6509 -1.1138
O 1.9136 1.7288 4.5822
C -1.8120 1.8779 -1.4227
O -0.2259 1.1806 4.2344
H -0.7399 -2.7005 -1.9591
C -0.8358 -1.6917 -0.0986
C 0.0522 1.2335 0.1581
N -1.2348 1.9011 -2.7812
C 2.2530 1.9874 1.6688

Structure: Cc1c(O)c(/C(CN)=C(/NN)C2(Cl)CCCC2)cc(C(=O)O)c1F

45
C16H21ClFN3O3
N -0.6371 -0.2687 1.6592
Cl 0.6677 3.2410 1.7028
O 1.0300 -1.4202 -2.2923
H 1.8760 0.2337 5.0063
H 3.2427 1.0432 -2.0340
H -1.4637 -1.6025 0.4502
H 1.6936 -0.7633 -1.9520
C 0.2796 0.6144 1.0859
H 0.9627 2.1689 4.1031
H 0.8619 -0.8481 4.0781
H 1.1352 1.9565 -1.8123
C 0.6299 1.2818 3.5677
C 1.4586 0.0608 4.0166
H 3.1757 0.2463 -0.6138
C -0.2170 -0.9506 -2.1186
H -0.4423 1.2067 3.7391
H 0.1144 -1.8522 0.7204
H 3.5508 -0.2566 3.3831
C -0.8346 -2.6190 -3.8894
H 2.3484 -0.9195 2.2873
C 0.4598 0.6768 -0.2594
C 1.5491 1.4748 -0.9263
H 2.9970 1.1761 1.1903
H 2.9811 2.0360 2.7259
O -5.1908 -0.1525 -2.4035
H -0.1175 -2.2348 -4.6136
C -2.5136 -1.1070 -2.7610
C 2.5142 1.2280 2.1603
C -1.8591 0.4510 -1.0817
O -4.4991 1.3179 -0.8735
C -1.2096 -1.5468 -2.9111
N -0.7580 -1.5949 1.1762
H -1.7083 -2.9883 -4.4159
C 1.0078 1.5117 2.0934
H -0.6144 -0.2933 2.6592
H -0.3508 -3.4489 -3.3764
N 2.6185 0.5637 -1.3973
H -2.1340 1.2123 -0.3648
C -2.8754 -0.1017 -1.8603
C -0.5349 0.0402 -1.1712
H -6.0111 0.2944 -2.1593
H 1.9316 2.2616 -0.2817
F -3.4441 -1.6796 -3.5327
C -4.2398 0.4316 -1.6521
C 2.5689 -0.0809 2.9493

Structure: Cc1c(O)c(/C(CN)=C(\NN)C2(Cl)CCCC2)cc(C(=O)O)c1F